**Torsional profiles, computed (isolated molecules, the rest relaxed at each angle, atoms numbered as in the SMILES, hydrogens last, ±0.4 kJ/mol)**

**c1csc(C2CCCCC2)c1**

S3-C4-C5-C6 angle (degrees),torsional energy (kJ/mol)
0,4.7
30,2.4
60,0.0
90,1.3
120,3.5
150,2.6
180,2.2
210,2.6
240,3.5
270,1.3
300,0.0
330,2.4

**C=NCc1ccc(Cl)cc1**

C1-N2-C3-C4 angle (degrees),torsional energy (kJ/mol)
0,1.1
30,5.1
60,9.9
90,4.7
120,0.0
150,2.6
180,7.4
210,2.6
240,0.0
270,4.7
300,9.9
330,5.1

**COC=C=Cc1ccc(C)cc1**

C4-C5-C6-C7 angle (degrees),torsional energy (kJ/mol)
0,0.0
30,3.9
60,14.3
90,21.4
120,14.2
150,3.8
180,0.0
210,3.8
240,14.2
270,21.4
300,14.3
330,3.9

**N#Cc1c[nH]c(=O)nc1N**

N8-C9-N10-H13 angle (degrees),torsional energy (kJ/mol)
0,0.0
30,5.3
60,26.7
90,47.0
120,21.0
150,3.9
180,0.0
210,3.9
240,21.0
270,47.0
300,26.7
330,5.3